Computed enthalpies of isomers (isolated molecules, 298.15 K, ±1.3 kJ/mol)

**C11H7BrN2OS**

| isomer | ΔH relative to the lowest isomer listed (kJ/mol) |
| --- | --- |
| O=C(c1ccncc1)c1ncc(/C=C\Br)s1 | 5 |
| O=C(c1ccncc1)c1ncc(/C=C/Br)s1 | 0 |

**C6H9BN2O2**

| isomer | ΔH relative to the lowest isomer listed (kJ/mol) |
| --- | --- |
| NNc1ccccc1B(O)O | 129 |
| CNc1ccc(B(O)O)nc1 | 95 |
| NCc1cc(B(O)O)ccn1 | 71 |
| NCc1ccnc(B(O)O)c1 | 54 |
| Nc1cccc(N)c1B(O)O | 0 |

**C12H25N3O4S**

| isomer | ΔH relative to the lowest isomer listed (kJ/mol) |
| --- | --- |
| CC(=O)N[C@H](O)CCS(=O)(=O)C[C@@]1(C)CCNC[C@@H]1N | 11 |
| CC(=O)N[C@H](O)CCS(=O)(=O)C[C@]1(C)CCNC[C@@H]1N | 3 |
| CC(=O)N[C@H](O)CCS(=O)(=O)C[C@@]1(C)CCNC[C@H]1N | 2 |
| CC(=O)N[C@H](O)CCS(=O)(=O)C[C@]1(C)CCNC[C@H]1N | 0 |